Computed bond dissociation enthalpies of CC(O)C=CC(=O)Cl (gas phase, 298.15 K, from a machine-learned potential, ±0.5 kcal/mol):

bond	radicals formed	bond dissociation enthalpy (kcal/mol)
C-C	methyl radical, [CH3] + O=C(Cl)C=C[CH]O	67.9
C-O	C[CH]C=CC(=O)Cl + hydroxyl radical, [OH]	76.7
C-C	C[CH]O + [CH]=CC(=O)Cl	99.2
C-C	[CH]=CC(C)O + O=[C]Cl	98.9
C-Cl	CC(O)C=C[C]=O + chlorine atom, [Cl]	83.8
C-H	[CH2]C(O)C=CC(=O)Cl + hydrogen atom, [H]	102.9
C-H	C[C](O)C=CC(=O)Cl + hydrogen atom, [H]	68.1
O-H	CC([O])C=CC(=O)Cl + hydrogen atom, [H]	107.1
C-H	CC(O)[C]=CC(=O)Cl + hydrogen atom, [H]	109.0
C-H	CC(O)C=[C]C(=O)Cl + hydrogen atom, [H]	112.5